**Calculated conformers (isolated molecules, atoms numbered as in the SMILES, hydrogens last, ±0.4 kJ/mol)**

O[C@H](NCCOc1nc[nH]n1)[C@H]1CSc2ccccc21:

conformer: shape | relative energy (kJ/mol)
- 1: H21-O1-C2-N3 -118°; O1-C2-N3-C4 58°; C2-N3-C4-C5 58°; N3-C4-C5-O6 -90°; C4-C5-O6-C7 111°; hydrogen bond O1-H···N8 2.06 Å | 0.00
- 2: H21-O1-C2-N3 -28°; O1-C2-N3-C4 142°; C2-N3-C4-C5 171°; N3-C4-C5-O6 -81°; C4-C5-O6-C7 99° | 1.17
- 3: H21-O1-C2-N3 -74°; O1-C2-N3-C4 64°; C2-N3-C4-C5 -85°; N3-C4-C5-O6 158°; C4-C5-O6-C7 -79°; hydrogen bond O1-H···N11 1.97 Å | 1.82
- 4: H21-O1-C2-N3 -65°; O1-C2-N3-C4 93°; C2-N3-C4-C5 -82°; N3-C4-C5-O6 70°; C4-C5-O6-C7 80° | 7.51
- 5: H21-O1-C2-N3 39°; O1-C2-N3-C4 60°; C2-N3-C4-C5 -64°; N3-C4-C5-O6 -42°; C4-C5-O6-C7 -74° | 9.96

O[C@H](NCCOc1nc[nH]n1)[C@@H]1CSc2ccccc21:

- 1: H21-O1-C2-N3 -24°; O1-C2-N3-C4 143°; C2-N3-C4-C5 179°; N3-C4-C5-O6 -61°; C4-C5-O6-C7 -79° | 0.00
- 2: H21-O1-C2-N3 -100°; O1-C2-N3-C4 58°; C2-N3-C4-C5 68°; N3-C4-C5-O6 -75°; C4-C5-O6-C7 -69°; hydrogen bond O1-H···N11 2.08 Å | 2.01
- 3: H21-O1-C2-N3 -85°; O1-C2-N3-C4 59°; C2-N3-C4-C5 70°; N3-C4-C5-O6 63°; C4-C5-O6-C7 -101° | 5.03
- 4: H21-O1-C2-N3 -67°; O1-C2-N3-C4 63°; C2-N3-C4-C5 170°; N3-C4-C5-O6 178°; C4-C5-O6-C7 -178° | 12.99
- 5: H21-O1-C2-N3 -40°; O1-C2-N3-C4 -54°; C2-N3-C4-C5 55°; N3-C4-C5-O6 49°; C4-C5-O6-C7 179° | 13.49

C[C@H](COC(F)(F)F)OC(=O)CBr:

- 1: C1-C2-C3-O4 173°; C2-C3-O4-C5 177°; C3-O4-C5-F6 60°; C1-C2-O9-C10 -83°; C2-O9-C10-O11 -3° | 0.00
- 2: C1-C2-C3-O4 -56°; C2-C3-O4-C5 -125°; C3-O4-C5-F6 179°; C1-C2-O9-C10 -161°; C2-O9-C10-O11 -1° | 0.42
- 3: C1-C2-C3-O4 -54°; C2-C3-O4-C5 -173°; C3-O4-C5-F6 62°; C1-C2-O9-C10 -157°; C2-O9-C10-O11 -4° | 0.90
- 4: C1-C2-C3-O4 -53°; C2-C3-O4-C5 -174°; C3-O4-C5-F6 -59°; C1-C2-O9-C10 -159°; C2-O9-C10-O11 6° | 0.90
- 5: C1-C2-C3-O4 172°; C2-C3-O4-C5 175°; C3-O4-C5-F6 -60°; C1-C2-O9-C10 -86°; C2-O9-C10-O11 4° | 2.40